Enthalpies of isomers (computed, isolated molecules, 298.15 K, from a machine-learned potential, ±0.009 eV)

C9H12O4:

| isomer | relative enthalpy (eV) |
| --- | --- |
| COC(=O)C(=O)/C=C/[C@@H](O)C1CC1 | 0.000 |
| COC(=O)C(=O)/C=C\[C@@H](O)C1CC1 | 0.057 |

C4H7FO2S:

| isomer | relative enthalpy (eV) |
| --- | --- |
| C[S@@](=O)[C@@H](O)/C=C/F | 0.000 |
| C[S@@](=O)[C@@H](O)/C=C\F | 0.013 |
| C[S@@](=O)[C@H](O)/C=C\F | 0.031 |
| C[S@@](=O)[C@H](O)/C=C/F | 0.035 |